Isomers of C2HN3O3S (calculated, isolated molecules, 298.15 K, ±1.7 kJ/mol):

isomer: enthalpy above the lowest of these (kJ/mol)
O=[N+]([O-])c1noc(S)n1: 328
O=C(O)Oc1nnns1: 0